# Electron affinities of radicals, computed (isolated molecules, 298.15 K, from a machine-learned potential, ±0.4 kcal/mol)

| radical | anion | electron affinity (kcal/mol) |
| --- | --- | --- |
| C=CCC(C[O])=NO | C=CCC(C[O-])=NO | 52.7 |
| C=CCC(CO)=N[O] | C=CCC(CO)=N[O-] | 48.0 |
| CC#CCC=N[O] | CC#CCC=N[O-] | 38.2 |
| CC(=NO)C([O])=O | CC(=NO)C(=O)[O-] | 83.8 |
| CC(=N[O])C(C)C | CC(=N[O-])C(C)C | 32.8 |
| CC(=N[O])C(F)F | CC(=N[O-])C(F)F | 49.4 |
| CC(=N[O])C1CC1 | CC(=N[O-])C1CC1 | 33.2 |
| CC(=N[O])C1CCC1 | CC(=N[O-])C1CCC1 | 34.2 |
| CC(=N[O])P(C)C | CC(=N[O-])P(C)C | 39.3 |